Geometry and vibrations, computed (isolated molecules, Å, at the energy minimum)

CC[P@](C)c1nc(F)nc(CC#N)c1C, C10H13FN3P

Harmonic vibrations (cm^-1): 29, 49, 56, 69, 110, 145, 158, 186, 206, 218, 218, 233, 255, 286, 301, 330, 346, 357, 371, 402, 451, 511, 568, 583, 644, 662, 713, 725, 748, 773, 807, 869, 896, 906, 936, 947, 992, 1023, 1034, 1058, 1064, 1067, 1180, 1208, 1256, 1277, 1294, 1316, 1328, 1349, 1417, 1420, 1424, 1444, 1459, 1463, 1467, 1472, 1494, 1504, 1507, 1510, 1587, 1613, 2300, 3037, 3040, 3042, 3046, 3065, 3091, 3109, 3111, 3122, 3123, 3135, 3136, 3150
Zero-point energy: 573 kJ/mol
Entropy at 298.15 K (vibrations below 60 cm^-1 counted as 60): 531.9 J/(mol K)
Rotational constants (GHz): 0.676, 0.443, 0.315

28
C10H13FN3P
H 0.247 1.971 2.229
N 1.259 4.028 -0.296
H 1.446 -1.844 -1.887
C 1.933 -1.149 -1.205
C -1.327 1.742 0.027
H 0.688 0.269 2.311
C -1.153 3.215 0.320
P 0.164 -1.964 0.928
H -0.359 -3.052 -1.223
H 2.380 -2.576 0.362
H 2.973 -1.051 -1.515
C 0.528 1.105 1.631
C 1.850 -1.628 0.239
C -0.533 0.767 0.626
C -0.781 -0.556 0.222
H 1.458 -0.176 -1.326
C -2.450 0.174 -1.098
N -1.761 -0.849 -0.648
N -2.301 1.455 -0.843
H 1.476 1.342 1.146
F -3.426 -0.124 -1.938
H -1.436 -3.558 0.078
H 2.344 -0.921 0.906
C 0.188 3.686 -0.026
H -1.890 3.766 -0.259
C -0.406 -3.311 -0.168
H -1.327 3.420 1.377
H 0.217 -4.183 0.033

CC[P@](C)c1ncnc(/C(O)=N/c2nnon2)n1, C8H10N7O2P

Harmonic vibrations (cm^-1): 24, 27, 55, 58, 62, 85, 116, 128, 159, 166, 169, 212, 234, 258, 306, 326, 348, 374, 393, 395, 467, 516, 596, 650, 652, 696, 698, 706, 706, 737, 744, 756, 765, 817, 849, 897, 898, 909, 937, 994, 1006, 1010, 1037, 1047, 1068, 1086, 1151, 1194, 1253, 1285, 1296, 1298, 1309, 1327, 1352, 1409, 1415, 1455, 1467, 1467, 1474, 1475, 1504, 1512, 1544, 1590, 1612, 1769, 3042, 3047, 3049, 3098, 3116, 3123, 3135, 3151, 3196, 3611
Zero-point energy: 526 kJ/mol
Entropy at 298.15 K (vibrations below 60 cm^-1 counted as 60): 566.2 J/(mol K)
Rotational constants (GHz): 0.789, 0.186, 0.159

28
C8H10N7O2P
N 4.876 0.744 -1.196
H -4.252 -1.391 -0.543
N 5.917 1.362 -0.876
C -1.283 -0.729 -0.695
N 2.581 0.677 -0.338
H -0.590 -3.892 -0.708
N 0.816 -2.386 -0.583
C -0.441 -2.821 -0.675
N -1.519 -2.053 -0.726
N 4.344 1.932 0.608
H -2.887 1.060 2.149
C 2.342 -0.567 -0.430
C 0.932 -1.056 -0.553
C -3.975 -0.505 0.023
H -1.618 2.274 2.237
H -2.941 2.540 0.115
C -2.180 1.764 0.217
O 5.643 2.117 0.261
N -0.058 -0.184 -0.617
C 3.896 1.088 -0.275
O 3.258 -1.530 -0.397
P -2.692 0.407 -0.913
H -1.214 0.624 1.788
H -4.851 0.137 0.111
C -1.966 1.405 1.681
H -3.647 -0.808 1.015
H -1.264 2.165 -0.218
H 2.776 -2.374 -0.463

CC[P@](C)c1ncnc(F)c1[C@H](O)CS[C@H]1CCc2ncncc21, C16H20FN4OPS

Harmonic vibrations (cm^-1): 8, 23, 33, 44, 52, 62, 76, 93, 114, 137, 146, 158, 161, 174, 192, 198, 222, 232, 236, 251, 258, 283, 296, 346, 373, 403, 410, 425, 447, 460, 498, 532, 542, 553, 569, 592, 614, 640, 643, 675, 689, 727, 733, 751, 761, 771, 819, 826, 830, 872, 880, 897, 899, 906, 937, 942, 956, 986, 995, 1001, 1008, 1013, 1018, 1049, 1072, 1117, 1120, 1147, 1156, 1178, 1186, 1207, 1214, 1225, 1235, 1251, 1267, 1269, 1278, 1283, 1286, 1313, 1318, 1319, 1326, 1348, 1349, 1366, 1395, 1421, 1428, 1443, 1461, 1463, 1465, 1468, 1475, 1481, 1484, 1506, 1506, 1510, 1573, 1609, 1624, 1627, 3032, 3034, 3037, 3043, 3051, 3052, 3072, 3089, 3095, 3106, 3111, 3113, 3118, 3121, 3129, 3134, 3182, 3185, 3198, 3670
Zero-point energy: 914 kJ/mol
Entropy at 298.15 K (vibrations below 60 cm^-1 counted as 60): 677.0 J/(mol K)
Rotational constants (GHz): 0.308, 0.182, 0.144

44
C16H20FN4OPS
H -1.409 -0.986 -4.494
H -0.617 -1.359 -0.192
C -1.455 0.598 4.209
N -1.088 -0.636 4.570
O 1.869 -0.999 0.920
C 0.749 -1.672 1.440
C -1.908 1.784 0.098
H 0.462 3.584 0.270
H 1.547 -0.286 0.351
C -0.506 0.479 2.142
C 0.483 2.902 1.123
F -0.058 -2.532 4.001
C 0.250 -2.457 -2.384
S 0.581 -3.326 -0.824
H 1.153 -2.515 1.997
H -1.031 -2.724 0.847
C -0.117 -0.184 -3.012
H -0.184 3.298 1.890
H 2.824 -1.168 -1.692
C -1.254 -2.262 -2.713
H -1.879 2.412 -0.793
H 1.942 2.049 2.486
C -1.381 -0.890 -3.407
C -0.204 -2.204 0.363
H -2.493 0.894 -0.134
C 0.810 -1.066 -2.472
H -2.376 2.321 0.922
C 1.908 2.741 1.644
H -1.633 -3.082 -3.316
H -1.823 -2.256 -1.785
H -2.012 1.166 4.941
C 2.047 -0.551 -2.125
C 1.337 1.506 -2.783
H 1.557 2.560 -2.891
N 2.315 0.751 -2.281
C -0.050 -0.813 2.408
C -0.413 -1.295 3.667
N -1.207 1.186 3.049
H 0.726 -3.105 -3.123
P -0.190 1.308 0.512
H 2.567 2.351 0.868
N 0.119 1.116 -3.174
H -2.268 -0.335 -3.107
H 2.307 3.696 1.981

CC[P@](C)c1ncnc(F)c1[C@@H](O)CS[C@H]1CCc2ncncc21, C16H20FN4OPS

Harmonic vibrations (cm^-1): 23, 40, 40, 49, 62, 65, 82, 107, 131, 134, 151, 159, 172, 194, 204, 220, 224, 238, 248, 252, 264, 285, 297, 344, 378, 389, 404, 420, 433, 448, 463, 498, 526, 546, 556, 584, 604, 638, 642, 670, 706, 733, 736, 753, 759, 779, 817, 821, 829, 861, 881, 892, 904, 912, 943, 953, 965, 989, 997, 1001, 1010, 1020, 1038, 1055, 1060, 1112, 1114, 1156, 1158, 1174, 1200, 1213, 1217, 1234, 1253, 1257, 1267, 1274, 1283, 1287, 1292, 1309, 1314, 1322, 1327, 1334, 1349, 1379, 1389, 1417, 1427, 1444, 1458, 1465, 1468, 1472, 1474, 1475, 1480, 1500, 1512, 1514, 1577, 1607, 1628, 1631, 3024, 3029, 3031, 3038, 3044, 3047, 3067, 3076, 3080, 3114, 3118, 3122, 3126, 3135, 3135, 3144, 3168, 3189, 3196, 3741
Zero-point energy: 915 kJ/mol
Entropy at 298.15 K (vibrations below 60 cm^-1 counted as 60): 671.8 J/(mol K)
Rotational constants (GHz): 0.286, 0.190, 0.142

44
C16H20FN4OPS
C 0.980 -2.070 1.645
H 0.699 2.953 -0.204
H -1.382 3.803 1.214
H 2.345 -2.069 -2.219
F 2.871 -0.451 3.384
H -2.679 -2.697 -2.133
N 1.837 1.369 4.151
C -0.061 -3.127 -0.799
C -1.477 -2.766 -0.301
O 2.563 -0.606 0.506
C -2.014 2.932 1.053
H -2.732 3.130 0.258
C 0.157 -0.150 -3.655
H -2.562 2.727 1.970
H 2.746 -1.456 0.087
H -0.088 -4.094 -1.309
C 0.100 2.172 -0.675
H 0.040 3.039 -2.651
H -1.330 1.985 -2.304
H -2.837 -1.245 -1.143
H -0.020 -2.101 2.074
C 0.864 2.267 3.974
H -1.405 -2.082 0.544
H 1.697 -2.290 2.436
C 0.136 1.391 2.003
N 1.349 -0.671 -3.372
C 1.263 -0.692 1.050
C 1.377 -1.639 -2.446
H 0.143 0.633 -4.401
C -0.969 -1.436 -2.203
C -2.142 -2.015 -1.469
S 1.206 -3.423 0.469
C 1.926 0.464 3.210
N -1.027 -0.480 -3.122
P -1.050 1.452 0.585
N 0.013 2.328 2.961
H 0.787 1.383 -0.990
H 0.520 -0.512 0.267
C -0.660 2.730 -1.876
C 0.218 -2.054 -1.819
H 0.767 3.023 4.741
C 1.109 0.390 2.084
H -1.249 3.602 -1.596
H -2.027 -3.646 0.024